Electron affinities of radicals (calculated, gas phase, 298.15 K, machine-learned potential, ±0.017 eV)

radical: anion, electron affinity (eV)
- [O]CCOO: [O-]CCOO, 2.863
- [O]OCCO: [O-]OCCO, 1.968